# Computed molecules in contact (isolated molecules, best geometry found, against the relaxed molecules far apart, from a machine-learned potential, ±0.4 kJ/mol)

pair: binding energy (kJ/mol)
NCCCF with CCl: 15.0
C#CC[C@@H]1CS1 with COC=O: 21.5